**Acidities, calculated (gas phase, 298.15 K, from a machine-learned potential, ±0.5 kcal/mol)**

CCC(=O)c1cccc(-c2ccccc2)c1:

ion formed: atom, deprotonation enthalpy (kcal/mol)
C[CH-]C(=O)c1cccc(-c2ccccc2)c1: C, 359.8

CC(C)CNC(=O)c1cccc(C(N)=O)c1:

CC(C)C[N-]C(=O)c1cccc(C(N)=O)c1: N, 346.3
CC(C)CNC(=O)c1cccc(C([NH-])=O)c1: N, 348.0

C=CCOC(=O)C(O)Cl:

C=CCOC(=O)[C-](O)Cl: C, 365.4

NN=CCCO:

NN=CCC[O-]: O, 362.7
[NH-]N=CCCO: N, 367.3

COC(=O)Oc1ccc(C(=O)NC2CCCSC2)c(S(N)(=O)=O)c1:

COC(=O)Oc1ccc(C(=O)NC2CCCSC2)c(S([NH-])(=O)=O)c1: N, 326.1

CSC(N)C(=O)NCC(C)=O:

CSC(N)C(=O)[N-]CC(C)=O: N, 345.9
CSC(N)C(=O)N[CH-]C(C)=O: C, 349.1
[CH2-]C(=O)CNC(=O)C(N)SC: C, 354.7
CS[C-](N)C(=O)NCC(C)=O: C, 357.1

C=Cn1nnc(C(=O)Nc2ccccc2)n1:

C=Cn1nnc(C(=O)[N-]c2ccccc2)n1: N, 343.5

Oc1ccc(C(F)F)nn1:

[O-]c1ccc(C(F)F)nn1: O, 333.0

CN(C)CNC(=O)NCC(F)(F)F:

CN(C)CNC(=O)[N-]CC(F)(F)F: N, 349.4
CN(C)C[N-]C(=O)NCC(F)(F)F: N, 352.1

NCC1CCCC(P(=O)(O)O)C1:

NCC1CCCC(P(=O)([O-])O)C1: O, 329.6
[NH-]CC1CCCC(P(=O)(O)O)C1: N, 391.0

NNC#CC1CCCN1:

N[N-]C#CC1CCCN1: N, 357.1
[NH-]NC#CC1CCCN1: N, 381.9
NNC#CC1CCC[N-]1: N, 383.9